Computed geometry of O=C(N[C@H]1C[C@H](F)CO1)[C@@]1(C(F)F)CC[C@H]1CCn1cnnn1, C13H18F3N5O2 (gas phase, Å, at the energy minimum)

41
O=C(N[C@H]1C[C@H](F)CO1)[C@@]1(C(F)F)CC[C@H]1CCn1cnnn1 C13H18F3N5O2
H -1.4737 -3.8835 -0.0066
O 0.4163 -2.4897 0.6005
F -1.2316 -0.3027 -2.6316
C 3.0223 1.1017 1.3717
H -2.4780 0.4537 1.7778
C -1.8208 1.5234 0.0160
C 2.9583 0.4727 -0.9468
H 2.4992 -1.3057 0.2286
H 4.2169 2.0998 -0.1870
H -3.2601 -0.6649 -0.4203
H -1.9823 -2.3047 1.8165
F -0.7762 -2.4211 -2.9299
H 2.7883 2.0994 1.7322
C -1.5761 -1.5738 -2.2414
N 0.2432 2.6240 -0.6283
H 2.3774 1.2432 -1.4530
H 3.5273 -0.1010 -1.6732
C 3.8609 1.1118 0.0896
C 2.0337 -0.3710 -0.0866
H 0.3930 -0.0080 -1.3409
N -0.7002 2.4034 0.3001
C -2.6544 -2.2242 0.9645
C -0.3333 3.0435 1.4150
H -0.8930 3.0376 2.3321
H -2.9253 -3.3514 -0.8997
N 0.8037 3.6683 1.2010
N 1.1339 3.3828 -0.0819
O 1.7920 0.4523 1.0568
H -3.6795 -2.3925 1.2846
C -2.3754 -0.9363 0.1646
H -2.6041 -1.7341 -2.5663
H 3.5690 0.5455 2.1357
N 0.7895 -0.6854 -0.7111
H -0.8393 0.0782 1.2821
C 0.0217 -1.7075 -0.2427
F 4.9886 0.3112 0.2780
C -2.1248 -3.0450 -0.2265
H -1.7025 1.2567 -1.0304
H -2.7443 2.0931 0.1093
C -1.8443 0.2774 0.9063
C -1.4163 -1.7772 -0.7589

Rotational constants (GHz): 0.373, 0.215, 0.175